Calculated positions (Å) and forces (eV/Å, ±0.009), a distorted molecule. Atoms in the order of the SMILES, hydrogens last

# O=C1[C@H](Oc2ccccc2)CC[C@H]1O

Energy above the relaxed shape: 1.280 eV

26
positions, forces
O 1.511 -1.523 -0.882 0.042 -0.072 -0.198
C 1.467 -1.049 0.226 -0.093 -0.352 0.305
C 0.319 -0.238 0.845 1.628 -2.829 2.612
O 0.250 0.977 0.377 -4.894 3.700 -6.214
C -0.906 0.997 -0.797 1.869 0.738 1.493
C -1.474 2.243 -1.053 0.608 -0.172 0.589
C -2.451 2.365 -2.028 -0.129 -0.093 -0.069
C -2.872 1.248 -2.748 0.093 0.059 0.090
C -2.292 0.014 -2.490 -0.068 0.097 -0.018
C -1.300 -0.122 -1.521 0.617 -0.063 0.554
C 0.803 0.028 2.269 0.339 -1.176 0.847
C 1.745 -1.141 2.577 0.060 0.024 0.190
C 2.533 -1.266 1.280 0.065 0.106 0.008
O 3.218 -2.473 1.113 0.057 -0.077 -0.071
H -0.573 -0.873 0.847 -0.245 0.270 -0.128
H -1.143 3.094 -0.477 -0.012 0.037 -0.031
H -2.892 3.332 -2.221 0.013 0.007 0.014
H -3.637 1.344 -3.505 0.000 -0.003 -0.003
H -2.597 -0.855 -3.054 0.031 -0.023 0.023
H -0.816 -1.075 -1.370 -0.007 -0.031 -0.014
H 1.355 0.969 2.266 -0.031 -0.085 -0.061
H -0.019 0.121 2.975 -0.013 -0.011 0.001
H 1.187 -2.065 2.742 0.002 -0.009 0.000
H 2.378 -0.964 3.442 0.055 -0.047 0.012
H 3.218 -0.407 1.209 0.021 -0.013 0.021
H 3.180 -2.684 0.172 -0.006 0.016 0.050